Conformers, computed (isolated molecules, atoms numbered as in the SMILES, hydrogens last, from a machine-learned potential, ±0.1 kcal/mol)

C#C[C@@H]1C[C@@H]2C[C@@H](C)[C@@]21N(C)C

conformer: shape, relative energy (kcal/mol)
1: C7-C9-N10-C11 159°, 0.00
2: C7-C9-N10-C11 -73°, 2.19

C#C[C@@H]1C[C@@H]2C[C@H](C)[C@@]21N(C)C

1: C7-C9-N10-C11 161°, 0.00
2: C7-C9-N10-C11 54°, 0.25
3: C7-C9-N10-C11 53°, 1.18
4: C7-C9-N10-C11 -73°, 1.24
5: C7-C9-N10-C11 66°, 3.15

C#C[C@@H]1C[C@@H]2C[C@H](C)C[C@H]2[C@@H](OC(F)(F)F)[C@@H]1CO

1: C10-C11-O12-C13 -132°; C11-O12-C13-F14 63°; C11-C17-C18-O19 150°; C17-C18-O19-H38 60°; C2 on C3 equatorial; C6 on C5 equatorial; C9 on C10 equatorial; O12 on C11 axial; C18 on C17 axial, 0.00
2: C10-C11-O12-C13 -132°; C11-O12-C13-F14 63°; C11-C17-C18-O19 56°; C17-C18-O19-H38 69°; C2 on C3 equatorial; C6 on C5 equatorial; C9 on C10 equatorial; O12 on C11 axial; C18 on C17 axial, 0.10
3: C10-C11-O12-C13 -130°; C11-O12-C13-F14 62°; C11-C17-C18-O19 53°; C17-C18-O19-H38 171°; C2 on C3 equatorial; C6 on C5 equatorial; C9 on C10 equatorial; O12 on C11 axial; C18 on C17 axial, 0.23
4: C10-C11-O12-C13 -131°; C11-O12-C13-F14 -177°; C11-C17-C18-O19 -65°; C17-C18-O19-H38 -170°; C2 on C3 equatorial; C6 on C5 equatorial; C9 on C10 equatorial; O12 on C11 axial; C18 on C17 axial, 1.09